Geometry and vibrations of O=C(O)[C@H]1C=C(B(O)O)C1, C5H7BO4 (computed, isolated molecules, Å, at the energy minimum)

17
C5H7BO4
O 2.1990 -1.1443 -1.5136
C 1.9547 0.0270 -1.3857
O 2.9032 0.9832 -1.4850
C 0.6139 0.6149 -1.0736
C -0.5243 -0.3596 -0.9200
C -0.7561 -0.0781 0.3780
B -1.7805 -0.5881 1.4309
O -2.6810 -1.5834 1.1772
O -1.7766 -0.0120 2.6614
C 0.3816 0.9316 0.4478
H 3.7347 0.5217 -1.6514
H 0.4300 1.4696 -1.7236
H -0.9712 -1.0417 -1.6313
H -2.6020 -1.9484 0.2961
H -2.4368 -0.3987 3.2408
H 1.2116 0.6453 1.0923
H 0.0998 1.9608 0.6596

Vibrational wavenumbers, cm⁻¹: 30, 40, 62, 115, 203, 224, 322, 360, 427, 471, 506, 589, 594, 604, 627, 676, 738, 785, 875, 922, 966, 987, 1014, 1032, 1038, 1109, 1129, 1157, 1195, 1218, 1263, 1308, 1386, 1411, 1428, 1483, 1647, 1811, 3069, 3088, 3128, 3186, 3771, 3855, 3891
Zero-point energy: 79.7 kcal/mol
Entropy at 298.15 K (vibrations below 60 cm^-1 counted as 60): 416.9 J/(mol K)
Rotational constants (GHz): 3.373, 0.632, 0.579